## Acidities of CSc1cscc1N (computed, isolated molecules, 298.15 K, ±1.9 kJ/mol)

ion formed: atom; deprotonation enthalpy (kJ/mol)
- CSc1cscc1[NH-]: N; 1534.6